Conformers (computed, gas phase, atoms numbered as in the SMILES, hydrogens last, ±0.004 eV):

CC(=O)OCSSCc1ccc(F)cc1

conformer: shape | relative energy (eV)
1: C1-C2-O4-C5 171°; C2-O4-C5-S6 -101°; O4-C5-S6-S7 52°; C5-S6-S7-C8 78°; S6-S7-C8-C9 -176° | 0.000
2: C1-C2-O4-C5 178°; C2-O4-C5-S6 -80°; O4-C5-S6-S7 -74°; C5-S6-S7-C8 87°; S6-S7-C8-C9 63° | 0.028
3: C1-C2-O4-C5 -172°; C2-O4-C5-S6 101°; O4-C5-S6-S7 -52°; C5-S6-S7-C8 -78°; S6-S7-C8-C9 -57° | 0.045
4: C1-C2-O4-C5 -177°; C2-O4-C5-S6 80°; O4-C5-S6-S7 77°; C5-S6-S7-C8 -86°; S6-S7-C8-C9 -175° | 0.046
5: C1-C2-O4-C5 180°; C2-O4-C5-S6 179°; O4-C5-S6-S7 76°; C5-S6-S7-C8 -83°; S6-S7-C8-C9 -58° | 0.070

CC(=O)OCSSCc1ccncc1

1: C1-C2-O4-C5 174°; C2-O4-C5-S6 -85°; O4-C5-S6-S7 124°; C5-S6-S7-C8 -89°; S6-S7-C8-C9 -49° | 0.000
2: C1-C2-O4-C5 -177°; C2-O4-C5-S6 80°; O4-C5-S6-S7 72°; C5-S6-S7-C8 -86°; S6-S7-C8-C9 -64° | 0.002
3: C1-C2-O4-C5 173°; C2-O4-C5-S6 -101°; O4-C5-S6-S7 51°; C5-S6-S7-C8 77°; S6-S7-C8-C9 56° | 0.014
4: C1-C2-O4-C5 -177°; C2-O4-C5-S6 172°; O4-C5-S6-S7 102°; C5-S6-S7-C8 -96°; S6-S7-C8-C9 64° | 0.021
5: C1-C2-O4-C5 -175°; C2-O4-C5-S6 -173°; O4-C5-S6-S7 108°; C5-S6-S7-C8 -91°; S6-S7-C8-C9 64° | 0.033

CC(C)(C)CSSCCCO

1: C1-C2-C5-S6 59°; C2-C5-S6-S7 91°; C5-S6-S7-C8 93°; S6-S7-C8-C9 -71°; S7-C8-C9-C10 -64° | 0.000
2: C1-C2-C5-S6 -61°; C2-C5-S6-S7 93°; C5-S6-S7-C8 88°; S6-S7-C8-C9 87°; S7-C8-C9-C10 -62° | 0.003
3: C1-C2-C5-S6 -178°; C2-C5-S6-S7 -175°; C5-S6-S7-C8 -96°; S6-S7-C8-C9 70°; S7-C8-C9-C10 64° | 0.051
4: C1-C2-C5-S6 180°; C2-C5-S6-S7 -93°; C5-S6-S7-C8 -96°; S6-S7-C8-C9 66°; S7-C8-C9-C10 178° | 0.056
5: C1-C2-C5-S6 61°; C2-C5-S6-S7 -93°; C5-S6-S7-C8 -88°; S6-S7-C8-C9 -66°; S7-C8-C9-C10 -179° | 0.064

CC(C)(C)CSSCN

1: C1-C2-C5-S6 -62°; C2-C5-S6-S7 179°; C5-S6-S7-C8 -86°; S6-S7-C8-N9 -61°; S7-C8-N9-H23 -58° | 0.000
2: C1-C2-C5-S6 -61°; C2-C5-S6-S7 93°; C5-S6-S7-C8 97°; S6-S7-C8-N9 -61°; S7-C8-N9-H23 63° | 0.000
3: C1-C2-C5-S6 180°; C2-C5-S6-S7 -94°; C5-S6-S7-C8 -90°; S6-S7-C8-N9 -178°; S7-C8-N9-H23 -60° | 0.050
4: C1-C2-C5-S6 -179°; C2-C5-S6-S7 -179°; C5-S6-S7-C8 -86°; S6-S7-C8-N9 180°; S7-C8-N9-H23 -60° | 0.071
5: C1-C2-C5-S6 80°; C2-C5-S6-S7 -78°; C5-S6-S7-C8 103°; S6-S7-C8-N9 58°; S7-C8-N9-H23 -62° | 0.078

CC(C)(C)CSSCS(C)(=O)=O

1: C1-C2-C5-S6 63°; C2-C5-S6-S7 -87°; C5-S6-S7-C8 -91°; S6-S7-C8-S9 97°; S7-C8-S9-C10 58° | 0.000
2: C1-C2-C5-S6 61°; C2-C5-S6-S7 -89°; C5-S6-S7-C8 -95°; S6-S7-C8-S9 92°; S7-C8-S9-C10 59° | 0.000
3: C1-C2-C5-S6 61°; C2-C5-S6-S7 88°; C5-S6-S7-C8 94°; S6-S7-C8-S9 -97°; S7-C8-S9-C10 -180° | 0.046
4: C1-C2-C5-S6 61°; C2-C5-S6-S7 179°; C5-S6-S7-C8 -85°; S6-S7-C8-S9 -96°; S7-C8-S9-C10 57° | 0.071
5: C1-C2-C5-S6 63°; C2-C5-S6-S7 178°; C5-S6-S7-C8 99°; S6-S7-C8-S9 -68°; S7-C8-S9-C10 91° | 0.091

CC(C)(C)CSSCc1ccc(Cl)cc1

1: C1-C2-C5-S6 61°; C2-C5-S6-S7 178°; C5-S6-S7-C8 91°; S6-S7-C8-C9 -59°; S7-C8-C9-C10 -76° | 0.000
2: C1-C2-C5-S6 -60°; C2-C5-S6-S7 -91°; C5-S6-S7-C8 -90°; S6-S7-C8-C9 62°; S7-C8-C9-C10 -100° | 0.006
3: C1-C2-C5-S6 -177°; C2-C5-S6-S7 -171°; C5-S6-S7-C8 81°; S6-S7-C8-C9 59°; S7-C8-C9-C10 -100° | 0.094